# Calculated geometry and vibrations of O=C(Cc1ccc(F)cc1)OC(=O)CC(F)(F)F, C11H8F4O3 (isolated molecules, Å, at the energy minimum)

26
O=C(Cc1ccc(F)cc1)OC(=O)CC(F)(F)F
O 1.59 -2.84 1.87
C 0.87 -2.02 1.39
C -0.22 -2.29 0.38
C -0.17 -1.35 -0.79
C -1.16 -0.39 -0.99
C -1.09 0.51 -2.05
C -0.01 0.42 -2.91
F 0.07 1.27 -3.94
C 0.99 -0.52 -2.75
C 0.90 -1.40 -1.68
O 1.12 -0.67 1.67
C 0.08 0.18 1.88
O -1.02 -0.17 2.20
C 0.55 1.59 1.66
C -0.54 2.62 1.85
F -1.56 2.44 1.01
F -0.04 3.84 1.62
F -1.02 2.61 3.09
H -0.08 -3.32 0.07
H -1.18 -2.22 0.90
H -2.00 -0.33 -0.30
H -1.85 1.26 -2.22
H 1.81 -0.56 -3.45
H 1.67 -2.15 -1.54
H 0.93 1.68 0.64
H 1.36 1.81 2.34

Vibrational wavenumbers, cm⁻¹: 17, 33, 34, 58, 67, 85, 101, 130, 180, 214, 249, 316, 341, 349, 357, 391, 421, 427, 475, 522, 528, 539, 548, 583, 644, 650, 672, 722, 763, 796, 806, 837, 854, 874, 880, 936, 945, 964, 982, 987, 1036, 1103, 1117, 1143, 1157, 1180, 1222, 1227, 1239, 1270, 1306, 1317, 1319, 1327, 1347, 1429, 1450, 1455, 1471, 1554, 1643, 1659, 1829, 1860, 3086, 3086, 3140, 3141, 3177, 3194, 3218, 3218
Zero-point energy: 111.8 kcal/mol
Entropy at 298.15 K (vibrations below 60 cm^-1 counted as 60): 541.3 J/(mol K)
Rotational constants (GHz): 0.475, 0.348, 0.229